Calculated conformers (gas phase, atoms numbered as in the SMILES, hydrogens last, ±0.4 kJ/mol):

N#CC[C@H]1C[C@@H]1C(F)(F)F:

conformer	shape	ΔE (kJ/mol)
1	C2-C3-C4-C5 -36°; C5-C6-C7-F8 85°	0.0
2	C2-C3-C4-C5 85°; C5-C6-C7-F8 -155°	3.4
3	C2-C3-C4-C5 -155°; C5-C6-C7-F8 83°	4.7

N#CC[C@H]1C[C@@H]1C(N)=O:

conformer	shape	ΔE (kJ/mol)
1	C2-C3-C4-C5 -36°; C5-C6-C7-N8 145°; C6-C7-N8-H16 -8°	0.0
2	C2-C3-C4-C5 -145°; C5-C6-C7-N8 152°; C6-C7-N8-H16 171°	2.9

N#CC[C@H]1C[C@H]1C=O:

conformer	shape	ΔE (kJ/mol)
1	C2-C3-C4-C5 -151°; C5-C6-C7-O8 20°	0.0
2	C2-C3-C4-C5 85°; C5-C6-C7-O8 24°	2.3
3	C2-C3-C4-C5 87°; C5-C6-C7-O8 -151°	10.8

N#CC[C@H]1C[C@H]1CCO:

conformer	shape	ΔE (kJ/mol)
1	C2-C3-C4-C5 83°; C5-C6-C7-C8 159°; C6-C7-C8-O9 -66°; C7-C8-O9-H20 180°	0.0
2	C2-C3-C4-C5 -142°; C5-C6-C7-C8 -177°; C6-C7-C8-O9 -50°; C7-C8-O9-H20 -61°; hydrogen bond O9-H···N1 2.25 Å	0.0
3	C2-C3-C4-C5 -152°; C5-C6-C7-C8 163°; C6-C7-C8-O9 63°; C7-C8-O9-H20 -172°	0.4
4	C2-C3-C4-C5 -150°; C5-C6-C7-C8 -89°; C6-C7-C8-O9 64°; C7-C8-O9-H20 -56°	1.1
5	C2-C3-C4-C5 -171°; C5-C6-C7-C8 152°; C6-C7-C8-O9 -78°; C7-C8-O9-H20 146°	2.0

N#CC[C@H]1C[C@@H]1CCO:

conformer	shape	ΔE (kJ/mol)
1	C2-C3-C4-C5 -144°; C5-C6-C7-C8 -153°; C6-C7-C8-O9 67°; C7-C8-O9-H20 -92°	0.0
2	C2-C3-C4-C5 -151°; C5-C6-C7-C8 -153°; C6-C7-C8-O9 180°; C7-C8-O9-H20 -178°	7.1
3	C2-C3-C4-C5 83°; C5-C6-C7-C8 -157°; C6-C7-C8-O9 61°; C7-C8-O9-H20 176°	8.0
4	C2-C3-C4-C5 -36°; C5-C6-C7-C8 83°; C6-C7-C8-O9 180°; C7-C8-O9-H20 -179°	8.5
5	C2-C3-C4-C5 -34°; C5-C6-C7-C8 -153°; C6-C7-C8-O9 -62°; C7-C8-O9-H20 179°	8.6

N#CC[C@H]1C[C@@H]1CN:

conformer	shape	ΔE (kJ/mol)
1	C2-C3-C4-C5 -151°; C5-C6-C7-N8 -151°; C6-C7-N8-H17 -63°	0.0
2	C2-C3-C4-C5 -155°; C5-C6-C7-N8 -159°; C6-C7-N8-H17 59°	0.8
3	C2-C3-C4-C5 -37°; C5-C6-C7-N8 81°; C6-C7-N8-H17 -54°	1.2
4	C2-C3-C4-C5 83°; C5-C6-C7-N8 -155°; C6-C7-N8-H17 65°	1.8
5	C2-C3-C4-C5 -36°; C5-C6-C7-N8 -147°; C6-C7-N8-H17 -179°	1.9